Geometry and vibrations (calculated, isolated molecules, Å, at the energy minimum)

O=C(CC(F)(F)F)NCCO, C5H8F3NO2

19
C5H8F3NO2
O -0.8430 1.3829 0.5919
C -0.6307 0.4142 -0.1243
C -1.5400 0.1529 -1.3161
C -1.9868 -1.2712 -1.5079
F -0.9635 -2.0834 -1.8443
F -2.5401 -1.7794 -0.4062
F -2.8843 -1.3567 -2.4901
N 0.4065 -0.4227 0.0503
C 1.3127 -0.3337 1.1920
C 2.1779 0.9225 1.2223
O 1.5566 2.0183 1.8466
H -2.4255 0.7658 -1.1779
H -1.0411 0.4674 -2.2323
H 0.4961 -1.2066 -0.5699
H 1.9510 -1.2135 1.1380
H 0.7375 -0.3836 2.1175
H 3.0749 0.7068 1.8021
H 2.4907 1.1619 0.1995
H 0.6510 2.0579 1.5089

Vibrational wavenumbers, cm⁻¹: 23, 48, 66, 107, 142, 178, 228, 292, 345, 388, 409, 484, 497, 529, 542, 606, 627, 675, 751, 799, 868, 931, 942, 994, 1092, 1100, 1120, 1148, 1193, 1259, 1276, 1300, 1308, 1345, 1383, 1393, 1403, 1468, 1479, 1485, 1512, 1587, 1736, 2997, 3057, 3087, 3088, 3120, 3160, 3658, 3692
Zero-point energy: 376.3 kJ/mol
Entropy at 298.15 K (vibrations below 60 cm^-1 counted as 60): 440.1 J/(mol K)
Rotational constants (GHz): 2.665, 0.520, 0.482

C=C(F)COC(=O)n1c(CC)cnc1CN, C10H14FN3O2

30
C10H14FN3O2
C 2.7298 0.2175 2.6898
C 2.8110 -0.1198 1.4122
F 3.4801 0.6589 0.5378
C 2.2275 -1.3242 0.7653
O 1.1563 -0.9652 -0.1308
C -0.0241 -0.7739 0.4684
O -0.2326 -0.9594 1.6391
N -0.9895 -0.3490 -0.4372
C -0.8488 0.0273 -1.7893
C 0.4196 0.2570 -2.5398
C 1.1665 1.5129 -2.0928
C -2.1199 0.2450 -2.2093
N -3.0451 0.0213 -1.2045
C -2.3636 -0.3295 -0.1550
C -2.9914 -0.6296 1.1719
N -2.8085 0.3887 2.1992
H 2.1627 -0.4059 3.3610
H 3.2097 1.1093 3.0604
H 1.8632 -2.0170 1.5169
H 2.9636 -1.8026 0.1253
H 0.1264 0.3657 -3.5847
H 1.0725 -0.6106 -2.4807
H 2.0608 1.6597 -2.6968
H 1.4779 1.4418 -1.0531
H 0.5307 2.3902 -2.2017
H -2.4259 0.5626 -3.1913
H -4.0540 -0.7326 0.9636
H -2.6297 -1.5769 1.5642
H -1.8301 0.4464 2.4459
H -3.0951 1.2919 1.8457

Vibrational wavenumbers, cm⁻¹: 17, 45, 61, 66, 84, 118, 131, 155, 161, 196, 210, 257, 283, 335, 337, 359, 370, 406, 438, 470, 473, 542, 592, 664, 671, 715, 752, 770, 788, 798, 825, 860, 877, 886, 901, 907, 959, 967, 981, 1033, 1052, 1086, 1099, 1109, 1139, 1159, 1194, 1271, 1279, 1292, 1323, 1340, 1353, 1374, 1376, 1394, 1408, 1413, 1422, 1438, 1482, 1484, 1493, 1506, 1512, 1576, 1632, 1654, 1734, 1794, 3047, 3062, 3084, 3103, 3110, 3126, 3136, 3139, 3170, 3182, 3253, 3287, 3509, 3601
Zero-point energy: 637.9 kJ/mol
Entropy at 298.15 K (vibrations below 60 cm^-1 counted as 60): 534.1 J/(mol K)
Rotational constants (GHz): 0.755, 0.411, 0.300

C=C[C@H](CC(=O)O)c1ccccc1, C11H12O2

25
C11H12O2
C 3.0081 0.8863 0.8113
C 1.7167 1.1447 1.0133
C 0.5880 0.1513 0.9965
C 1.0650 -1.2853 0.8010
C -0.0400 -2.2776 1.0382
O -0.9457 -2.1431 1.8189
O 0.1127 -3.3875 0.2889
C -0.4348 0.5265 -0.0603
C -0.0342 0.7735 -1.3743
C -0.9695 1.0916 -2.3513
C -2.3198 1.1707 -2.0252
C -2.7272 0.9274 -0.7191
C -1.7891 0.6052 0.2569
H 3.7392 1.6809 0.8418
H 3.3767 -0.1104 0.6129
H 1.4118 2.1695 1.1944
H 0.0832 0.1994 1.9644
H 1.4786 -1.4386 -0.1943
H 1.8510 -1.5229 1.5224
H -0.6127 -3.9783 0.5292
H 1.0170 0.7267 -1.6290
H -0.6452 1.2825 -3.3648
H -3.0477 1.4225 -2.7835
H -3.7745 0.9857 -0.4580
H -2.1075 0.3991 1.2699

Vibrational wavenumbers, cm⁻¹: 29, 38, 68, 91, 132, 149, 218, 238, 313, 348, 411, 436, 505, 531, 550, 586, 628, 643, 684, 691, 712, 770, 808, 861, 903, 932, 935, 967, 990, 995, 1006, 1020, 1024, 1030, 1052, 1100, 1141, 1171, 1173, 1200, 1222, 1226, 1280, 1304, 1328, 1344, 1355, 1376, 1425, 1457, 1477, 1489, 1531, 1632, 1652, 1690, 1815, 3047, 3050, 3115, 3148, 3158, 3171, 3180, 3189, 3197, 3207, 3240, 3765
Zero-point energy: 539.2 kJ/mol
Entropy at 298.15 K (vibrations below 60 cm^-1 counted as 60): 457.9 J/(mol K)
Rotational constants (GHz): 0.960, 0.665, 0.483

C=C[C@](O)(C#N)CC(=C)C, C8H11NO

21
C8H11NO
C 2.3071 -2.3426 0.0848
C 1.0086 -2.0852 0.2000
C 0.2986 -0.8803 -0.3560
O -0.8055 -1.3597 -1.0921
C 1.2037 -0.1156 -1.2484
N 1.9109 0.4917 -1.9327
C -0.1703 0.0193 0.8138
C -1.0569 1.1551 0.3738
C -2.3824 0.9858 0.3043
C -0.3988 2.4560 0.0208
H 2.9712 -1.6919 -0.4676
H 2.7326 -3.2235 0.5414
H 0.3479 -2.7502 0.7420
H -1.4208 -0.6237 -1.2012
H 0.7133 0.3906 1.3334
H -0.7146 -0.6380 1.4918
H -2.8474 0.0552 0.6025
H -3.0313 1.7841 -0.0284
H 0.3332 2.3322 -0.7764
H -1.1353 3.1922 -0.2928
H 0.1362 2.8486 0.8870

Vibrational wavenumbers, cm⁻¹: 49, 79, 118, 147, 169, 187, 202, 278, 322, 371, 398, 440, 450, 470, 505, 582, 635, 680, 703, 785, 844, 916, 934, 964, 990, 994, 1010, 1037, 1057, 1076, 1124, 1166, 1267, 1302, 1333, 1344, 1402, 1422, 1452, 1459, 1478, 1493, 1506, 1692, 1696, 2284, 3039, 3056, 3107, 3113, 3136, 3140, 3154, 3178, 3231, 3250, 3735
Zero-point energy: 454.3 kJ/mol
Entropy at 298.15 K (vibrations below 60 cm^-1 counted as 60): 428.1 J/(mol K)
Rotational constants (GHz): 2.053, 0.994, 0.833

CC(=O)O[C@H]1CCCC[C@H]1C(F)(F)F, C9H13F3O2

27
C9H13F3O2
C 0.0749 -3.4662 -0.3492
C 0.7176 -2.1858 -0.7883
O 1.5706 -2.0803 -1.6306
O 0.2161 -1.1421 -0.0964
C 0.7979 0.1440 -0.3858
C 0.1181 0.7619 -1.5980
C -1.3597 1.0363 -1.3413
C -1.5467 1.9104 -0.1064
C -0.8920 1.2787 1.1180
C 0.5881 1.0165 0.8469
C 1.2945 0.4816 2.0734
F 1.3421 1.4181 3.0341
F 2.5608 0.1349 1.8045
F 0.6985 -0.5875 2.6078
H 0.3462 -3.6644 0.6860
H -1.0077 -3.3737 -0.3967
H 0.4143 -4.2766 -0.9839
H 1.8580 -0.0011 -0.5799
H 0.6340 1.6982 -1.8281
H 0.2603 0.0992 -2.4505
H -1.8017 1.5134 -2.2161
H -1.8835 0.0890 -1.1951
H -1.1008 2.8931 -0.2877
H -2.6067 2.0746 0.0871
H -1.3818 0.3328 1.3527
H -0.9961 1.9274 1.9872
H 1.0847 1.9679 0.6364

Vibrational wavenumbers, cm⁻¹: 40, 50, 58, 86, 111, 125, 170, 211, 247, 259, 305, 314, 368, 401, 441, 479, 517, 556, 577, 610, 655, 667, 709, 800, 833, 857, 903, 918, 936, 947, 988, 1029, 1045, 1063, 1073, 1091, 1102, 1123, 1173, 1187, 1193, 1242, 1276, 1282, 1292, 1315, 1345, 1355, 1374, 1377, 1388, 1397, 1405, 1420, 1431, 1480, 1487, 1489, 1494, 1499, 1510, 1800, 3022, 3035, 3042, 3049, 3058, 3066, 3086, 3092, 3106, 3109, 3113, 3141, 3182
Zero-point energy: 574.1 kJ/mol
Entropy at 298.15 K (vibrations below 60 cm^-1 counted as 60): 487.4 J/(mol K)
Rotational constants (GHz): 0.817, 0.615, 0.436